## Reaction enthalpies from bond strengths (calculated, gas phase, 298.15 K, bond dissociation enthalpies in kJ/mol, ±1.7 kJ/mol)

CSC(C)=S + N → CSN + CC=S
Broken: S-C in CSC(C)=S 318.4, N-H in N 448.6
Formed: S-N in CSN 280.9, C-H in CC=S 383.1
ΔH = 767.0 - 664.0 = 103.0 kJ/mol

FC=CP + [H][H] → F + C=CP
Broken: F-C in FC=CP 513.3, H-H in [H][H] 435.4
Formed: F-H in F 570.3, C-H in C=CP 455.9
ΔH = 948.7 - 1026.2 = -77.5 kJ/mol